Reaction enthalpies from bond strengths, computed (isolated molecules, 298.15 K, bond dissociation enthalpies in kJ/mol, ±2 kJ/mol)

C#Cc1oc(F)nc1O + CCl (chloromethane) -> C#CC (propyne) + Oc1nc(F)oc1Cl
Broken: C-C in C#Cc1oc(F)nc1O 623, C-Cl in CCl (chloromethane) 350
Formed: C-C in C#CC (propyne) 528, C-Cl in Oc1nc(F)oc1Cl 421
ΔH = 973 - 949 = 24 kJ/mol